Distorted molecules, calculated positions (Å) and forces (eV/Å, ±0.009). Atoms in the order of the SMILES, hydrogens last

## CC(=O)N/C=N\O

Energy above the relaxed shape: 0.62 eV

13
positions, forces
C -2.21 0.16 -0.30 1.61 -0.69 0.58
C -0.92 0.39 0.55 -1.99 2.18 -0.09
O -0.93 1.09 1.55 -0.26 -1.00 -0.35
N 0.24 -0.03 0.00 -1.05 0.99 2.52
C 1.37 0.23 0.68 5.70 -2.18 -2.03
N 2.58 -0.20 0.22 -3.35 1.93 2.49
O 2.38 -0.86 -0.96 1.57 -1.22 -1.73
H -1.94 -0.42 -1.19 -0.19 0.05 -0.23
H -2.65 1.10 -0.57 0.00 0.34 -0.02
H -2.90 -0.42 0.28 -0.35 -0.15 0.27
H 0.26 -0.43 -0.86 0.33 -1.46 -2.63
H 1.39 0.69 1.63 -0.36 0.58 0.72
H 3.29 -1.17 -1.23 -1.67 0.62 0.50

Bond to hydrogen, length, relaxed length, force on H away from its neighbour:
C1–H8 1.10 1.08 0.11
C1–H9 1.07 1.09 0.30
C1–H10 1.07 1.09 0.45
N4–H11 0.95 1.01 3.01
C5–H12 1.06 1.08 0.89
O7–H13 1.00 0.96 -1.85

## COC(=O)c1ncccc1SC

Energy above the relaxed shape: 0.43 eV

21
positions, forces
C -2.14 -2.24 -1.82 -0.77 -0.70 2.45
O -1.78 -1.49 -0.64 1.46 0.58 -0.51
C -0.45 -1.06 -0.67 -2.81 -1.29 0.91
O 0.29 -1.33 -1.55 1.11 -0.05 -1.18
C -0.12 -0.34 0.58 0.45 1.33 -0.13
N -0.02 -1.06 1.70 -0.58 -0.89 -1.95
C 0.33 -0.45 2.79 0.18 1.53 0.55
C 0.58 0.91 2.86 0.96 0.90 0.16
C 0.56 1.67 1.68 -0.69 0.39 -0.06
C 0.16 1.04 0.47 0.41 -0.42 2.00
S -0.03 2.00 -0.97 0.00 -0.05 -0.54
C 1.59 1.70 -1.75 0.32 -1.61 0.15
H -1.56 -3.14 -1.86 0.33 -0.29 -0.26
H -2.07 -1.67 -2.68 0.51 1.18 -1.76
H -3.18 -2.48 -1.66 -0.15 -0.16 0.01
H 0.40 -1.04 3.65 0.09 -0.76 1.12
H 0.92 1.36 3.81 -0.42 -0.30 -0.72
H 0.73 2.77 1.70 -0.02 -1.11 -0.07
H 1.55 2.22 -2.69 0.16 0.22 -0.13
H 1.72 0.58 -1.97 -0.19 1.72 0.47
H 2.39 2.08 -1.09 -0.36 -0.23 -0.50

Bond to hydrogen, length, relaxed length, force on H away from its neighbour:
C1–H13 1.07 1.09 0.43
C1–H14 1.03 1.09 2.15
C1–H15 1.08 1.08 0.18
C7–H16 1.05 1.08 1.36
C8–H17 1.10 1.08 -0.87
C9–H18 1.11 1.09 -1.10
C12–H19 1.07 1.08 0.21
C12–H20 1.15 1.08 -1.79
C12–H21 1.10 1.09 -0.64

## C[Si](C)(C)CC(=O)C(=O)CCF

Energy above the relaxed shape: 0.54 eV

27
positions, forces
C -2.24 -0.19 0.13 0.43 0.46 -0.32
Si -0.79 -1.33 0.33 -0.21 -1.04 -0.30
C 0.14 -0.98 1.88 0.79 0.98 0.25
C -1.40 -3.13 0.32 2.46 0.18 0.85
C 0.37 -1.13 -1.16 -0.59 -0.42 -1.04
C 0.64 0.32 -1.44 1.70 -2.19 2.03
O 0.10 0.96 -2.26 -1.57 1.91 -2.13
C 1.81 0.95 -0.63 0.03 -1.35 -0.55
O 2.64 0.23 -0.13 0.05 -0.18 0.30
C 1.94 2.40 -0.68 -0.79 2.53 2.79
C 0.65 3.10 -0.03 0.23 -2.30 -3.34
F 0.39 2.51 1.15 -0.21 -0.19 1.29
H -2.96 -0.36 0.91 -0.31 0.01 0.14
H -1.91 0.85 0.17 -0.13 -0.14 0.09
H -2.70 -0.33 -0.85 -0.13 -0.08 0.10
H 0.41 0.10 1.96 -0.12 -0.78 -0.16
H -0.46 -1.18 2.76 -0.30 -0.21 0.33
H 1.06 -1.57 1.96 -0.23 0.14 -0.07
H -1.90 -3.36 -0.59 -0.85 -0.30 -0.91
H -0.50 -3.83 0.37 -1.02 0.83 0.00
H -2.00 -3.32 1.20 -0.37 -0.16 0.07
H 1.29 -1.68 -0.96 -0.18 0.19 0.02
H -0.15 -1.57 -2.07 0.62 0.57 1.10
H 2.81 2.72 -0.09 -0.36 -0.37 -0.34
H 2.03 2.77 -1.66 0.04 0.33 -1.45
H -0.21 2.89 -0.73 0.75 0.38 0.82
H 0.78 4.15 0.05 0.26 1.20 0.43

Bond to hydrogen, length, relaxed length, force on H away from its neighbour:
C1–H13 1.08 1.08 0.31
C1–H14 1.09 1.10 -0.17
C1–H15 1.09 1.09 -0.02
C3–H16 1.12 1.09 -0.80
C3–H17 1.08 1.09 0.47
C3–H18 1.10 1.09 -0.27
C4–H19 1.06 1.09 1.24
C4–H20 1.14 1.09 -1.31
C4–H21 1.08 1.08 0.29
C5–H22 1.09 1.09 -0.24
C5–H23 1.14 1.10 -1.38
C10–H24 1.10 1.08 -0.58
C10–H25 1.05 1.09 1.47
C11–H26 1.13 1.09 -1.15
C11–H27 1.06 1.09 1.25

## C=C[C@@H](O)/C=C/F

Energy above the relaxed shape: 1.61 eV

14
positions, forces
C -1.49 1.73 -0.72 0.03 -0.04 -0.05
C -0.53 1.14 -0.01 0.45 0.13 0.02
C 0.21 -0.09 -0.47 -1.73 -1.92 1.20
O 1.57 -0.08 -0.39 2.76 7.23 -4.69
C -0.01 -1.23 0.47 -1.68 -0.50 0.28
C 0.97 -1.80 1.15 0.00 -0.12 0.13
F 0.73 -2.82 2.00 -0.05 -0.02 0.00
H -2.00 2.60 -0.36 -0.02 -0.01 0.02
H -1.79 1.33 -1.68 0.01 0.01 -0.02
H -0.22 1.53 0.96 -0.01 0.00 0.01
H -0.18 -0.37 -1.45 0.11 0.06 -0.15
H 1.73 0.96 -1.06 0.22 -4.53 2.99
H -1.03 -1.58 0.60 -0.02 -0.17 0.15
H 2.01 -1.53 1.10 -0.05 -0.13 0.11

Bond to hydrogen, length, relaxed length, force on H away from its neighbour:
C1–H8 1.07 1.07 0.01
C1–H9 1.08 1.08 0.01
C2–H10 1.09 1.09 0.01
C3–H11 1.09 1.09 0.08
O4–H12 1.25 0.96 -5.35
C5–H13 1.09 1.09 0.09
C6–H14 1.08 1.08 -0.09

## CC=C=Cc1ccc(C#N)cc1

Energy above the relaxed shape: 1.18 eV

21
positions, forces
C 0.54 -3.49 1.90 0.67 -2.33 -2.27
C 0.32 -3.08 0.46 2.80 -3.02 -1.47
C -0.35 -2.07 0.04 -0.76 0.26 -0.31
C -1.13 -1.11 -0.38 2.75 1.54 0.96
C -0.67 0.28 -0.43 3.18 1.09 0.11
C 0.74 0.69 -0.16 -2.40 -4.27 -0.20
C 1.19 1.93 -0.27 -3.32 0.68 -1.10
C 0.30 2.89 -0.70 -1.64 1.23 -0.30
C 0.72 4.26 -0.80 0.52 1.53 -0.21
N 1.06 5.38 -0.88 -0.44 -1.48 0.12
C -1.06 2.61 -1.00 0.88 1.67 0.78
C -1.50 1.31 -0.82 -0.33 -0.02 -0.35
H -0.03 -2.88 2.50 -1.16 1.43 1.76
H 0.19 -4.55 2.00 0.32 0.89 0.10
H 1.60 -3.47 2.14 -0.15 0.13 0.13
H 0.92 -3.76 -0.38 -1.54 1.84 2.13
H -2.12 -1.26 -0.55 -2.85 -0.61 -0.63
H 1.43 -0.14 0.00 -0.06 0.15 0.29
H 2.15 2.19 -0.20 3.94 0.80 0.66
H -1.73 3.49 -1.21 0.69 -1.35 -0.04
H -2.49 1.07 -1.08 -1.11 -0.15 -0.14

Bond to hydrogen, length, relaxed length, force on H away from its neighbour:
C1–H13 1.03 1.09 2.52
C1–H14 1.12 1.09 -0.93
C1–H15 1.09 1.09 -0.12
C2–H16 1.24 1.08 -3.21
C4–H17 1.02 1.08 2.97
C6–H18 1.09 1.08 -0.11
C7–H19 1.00 1.08 4.05
C11–H20 1.13 1.08 -1.46
C12–H21 1.05 1.09 1.11

## CC[C@@H](C)CN

Energy above the relaxed shape: 3.56 eV

19
positions, forces
C 1.85 -0.22 1.53 2.06 -2.13 -7.40
C 0.41 0.01 1.38 3.49 7.56 -5.85
C -0.08 0.15 -0.20 4.32 -1.56 1.01
C 0.24 -1.30 -0.81 -2.28 2.30 -4.46
C -1.44 0.74 -0.26 -3.25 -4.76 -0.77
N -1.86 0.85 -1.70 2.02 4.41 -0.33
H 2.63 0.43 0.88 -2.25 -0.76 1.19
H 2.08 -1.26 1.00 -0.14 1.71 1.59
H 2.24 -0.19 2.43 1.45 -0.18 4.57
H 0.26 1.04 1.65 -1.02 0.15 1.43
H -0.13 -0.71 1.65 -4.51 -5.24 3.30
H 0.61 0.86 -0.76 -0.51 -0.66 0.82
H -0.18 -1.11 -2.03 0.83 -1.07 3.31
H -0.42 -2.07 -0.34 1.03 0.37 -0.43
H 1.32 -1.55 -1.06 -1.38 0.25 1.20
H -2.20 -0.17 0.12 1.66 2.35 -0.44
H -1.53 1.56 0.41 -0.21 0.77 0.09
H -1.34 1.84 -2.02 -1.60 -3.27 0.65
H -2.84 1.12 -1.82 0.29 -0.24 0.50

Bond to hydrogen, length, relaxed length, force on H away from its neighbour:
C1–H7 1.21 1.09 -2.51
C1–H8 1.19 1.09 -2.23
C1–H9 0.98 1.09 4.76
C2–H10 1.08 1.09 0.65
C2–H11 0.94 1.09 7.56
C3–H12 1.14 1.10 -1.13
C4–H13 1.30 1.09 -3.52
C4–H14 1.12 1.10 -1.04
C4–H15 1.14 1.09 -1.63
C5–H16 1.25 1.10 -2.87
C5–H17 1.06 1.10 0.67
N6–H18 1.16 1.01 -3.68
N6–H19 1.02 1.02 -0.40

## N[C@@H]1NC(=O)[C@@H]1B(O)O

Energy above the relaxed shape: 1.79 eV

16
positions, forces
N 0.20 -1.64 0.09 3.27 -8.63 -2.86
C 0.69 -0.65 -0.70 -0.35 3.66 -0.49
N 1.71 0.26 -0.15 0.29 -0.01 -0.04
C 0.87 1.34 -0.07 -0.14 0.13 -0.04
O 1.02 2.49 0.27 0.06 -0.02 0.03
C -0.33 0.51 -0.54 0.20 1.02 -0.59
B -1.53 0.42 0.50 -0.13 -0.20 0.01
O -2.16 -0.75 0.76 -0.35 0.28 0.10
O -1.95 1.54 1.14 0.03 0.06 -0.02
H 0.45 -1.69 1.03 0.47 1.15 2.62
H 1.05 -2.59 -0.20 -3.31 2.76 1.03
H 0.88 -0.92 -1.74 -0.08 -0.36 0.25
H 2.71 0.21 -0.10 0.00 0.00 -0.01
H -0.71 0.88 -1.49 -0.02 0.12 0.00
H -1.72 -1.48 0.33 0.06 0.06 -0.01
H -1.39 2.30 0.96 0.00 0.00 0.01

Bond to hydrogen, length, relaxed length, force on H away from its neighbour:
N1–H10 0.97 1.02 2.59
N1–H11 1.31 1.00 -4.39
C2–H12 1.09 1.09 -0.16
N3–H13 1.00 1.00 0.00
C6–H14 1.09 1.09 0.05
O8–H15 0.95 0.95 -0.01
O9–H16 0.96 0.96 0.00

## COC(Cc1ccccc1)(OC)C(C)=O

Energy above the relaxed shape: 0.63 eV

31
positions, forces
C 0.08 -0.61 3.51 0.83 -0.95 0.97
O -0.23 -1.26 2.32 -0.27 0.35 -2.15
C -0.11 -0.42 1.15 0.70 -1.27 0.81
C -0.33 -1.38 -0.06 -1.05 0.56 1.07
C -0.13 -0.71 -1.36 2.99 -1.00 -0.60
C 1.13 -0.93 -2.02 -1.68 0.59 0.94
C 1.41 -0.27 -3.19 1.75 -0.93 -0.80
C 0.48 0.55 -3.80 -0.17 0.49 0.72
C -0.70 0.81 -3.13 -0.35 -0.60 -0.05
C -1.02 0.16 -1.92 -0.07 0.63 -0.95
O -0.97 0.69 1.24 0.92 -0.31 -0.46
C -2.30 0.37 1.43 -1.80 1.08 2.28
C 1.32 0.13 1.03 2.89 -2.77 0.83
C 1.50 1.54 0.65 1.71 -0.67 -1.71
O 2.30 -0.66 1.24 -3.30 2.58 -0.72
H -0.18 -1.34 4.30 -0.02 0.48 -0.10
H 1.15 -0.41 3.59 -0.04 0.06 -0.05
H -0.47 0.29 3.62 -0.57 0.79 0.27
H 0.33 -2.23 0.11 0.01 0.14 -0.12
H -1.36 -1.71 0.00 -0.09 -0.30 0.20
H 1.86 -1.57 -1.55 0.09 -0.15 0.04
H 2.39 -0.47 -3.68 -0.90 0.29 0.37
H 0.73 1.06 -4.71 -0.05 0.13 -0.41
H -1.43 1.42 -3.61 -0.39 0.47 -0.08
H -1.96 0.33 -1.45 -0.45 0.21 0.15
H -2.49 -0.21 2.36 0.43 0.21 -0.53
H -2.85 1.34 1.60 0.60 -0.81 -0.42
H -2.77 -0.15 0.64 -0.21 -0.46 -1.07
H 1.11 2.17 1.37 -1.03 1.35 1.62
H 0.98 1.75 -0.28 -0.04 -0.02 -0.03
H 2.58 1.76 0.54 -0.47 -0.20 -0.02

Bond to hydrogen, length, relaxed length, force on H away from its neighbour:
C1–H16 1.11 1.09 -0.38
C1–H17 1.09 1.09 -0.03
C1–H18 1.06 1.09 0.99
C4–H19 1.09 1.09 -0.12
C4–H20 1.08 1.10 0.19
C6–H21 1.08 1.08 0.17
C7–H22 1.11 1.08 -1.01
C8–H23 1.07 1.08 0.40
C9–H24 1.07 1.08 0.57
C10–H25 1.06 1.08 0.50
C12–H26 1.11 1.09 -0.63
C12–H27 1.13 1.09 -1.05
C12–H28 1.06 1.09 1.12
C14–H29 1.03 1.09 2.34
C14–H30 1.09 1.10 0.04
C14–H31 1.11 1.09 -0.50